**Isomers (computed, gas phase, 298.15 K, machine-learned potential, ±1 kJ/mol)**

**C11H15F3O**

| isomer | enthalpy above the lowest of these (kJ/mol) |
| --- | --- |
| C=C[C@H]1C[C@H]2CCO[C@H]2C[C@@H]1C(F)(F)F | 0.0 |
| C=C[C@H]1C[C@H]2CCO[C@@H]2C[C@@H]1C(F)(F)F | 11.3 |
| C=C[C@H]1C[C@H]2CCO[C@H]2C[C@H]1C(F)(F)F | 18.6 |
| C=C[C@H]1C[C@H]2CCO[C@@H]2C[C@H]1C(F)(F)F | 22.4 |

**C6H9NO4**

| isomer | enthalpy above the lowest of these (kJ/mol) |
| --- | --- |
| CC(=O)OC/C=C\C[N+](=O)[O-] | 0.0 |
| CC(=O)OC/C=C/C[N+](=O)[O-] | 1.2 |

**C20H28O**

| isomer | enthalpy above the lowest of these (kJ/mol) |
| --- | --- |
| C=C(c1ccccc1)[C@H](C)[C@H]1CC[C@@H]2OCCCC[C@H]2C1 | 0.0 |
| C=C(c1ccccc1)[C@H](C)[C@H]1CC[C@H]2OCCCC[C@H]2C1 | 5.2 |
| C=C(c1ccccc1)[C@H](C)[C@H]1CC[C@H]2OCCCC[C@@H]2C1 | 6.9 |
| C=C(c1ccccc1)[C@H](C)[C@@H]1CC[C@H]2OCCCC[C@H]2C1 | 11.5 |